# Bonds broken and formed, computed (isolated molecules, 298.15 K, bond dissociation enthalpies in kJ/mol, ±2 kJ/mol)

NCC(=O)NCc1ccc(F)cc1 + C → CC(=O)CN + NCc1ccc(F)cc1: ΔH 78 kJ/mol
  broken: C-N in NCC(=O)NCc1ccc(F)cc1 411, C-H in C 438
  formed: C-C in CC(=O)CN 352, N-H in NCc1ccc(F)cc1 419